## Effects of one substituent (calculated, isolated molecules, 298.15 K, ±0.5 kcal/mol)

### Bond dissociation enthalpy

substituent: molecule; product; bond dissociation enthalpy (kcal/mol)
2-thienyl: O=C(Cc1cccs1)NC[SiH3]; O=C([CH]c1cccs1)NC[SiH3] + [H]; 85.7
mercapto: O=C(CS)NC[SiH3]; O=C([CH]S)NC[SiH3] + [H]; 89.0
formyl: O=CCC(=O)NC[SiH3]; O=C[CH]C(=O)NC[SiH3] + [H]; 89.8
acetoxy: CC(=O)OCC(=O)NC[SiH3]; CC(=O)O[CH]C(=O)NC[SiH3] + [H]; 93.1
bromo: O=C(CBr)NC[SiH3]; O=C([CH]Br)NC[SiH3] + [H]; 94.5
H: CC(=O)NC[SiH3]; [CH2]C(=O)NC[SiH3] + [H]; 98.4

### Deprotonation enthalpy

substituent: molecule; product; deprotonation enthalpy (kcal/mol)
hydroperoxy: COC(=O)CC(O)COO; COC(=O)CC([O-])COO; 349.5
methylsulfonyl: COC(=O)CC(O)CS(C)(=O)=O; COC(=O)CC([O-])CS(C)(=O)=O; 352.7
hydroxymethyl: COC(=O)CC(O)CCO; COC(=O)CC([O-])CCO; 356.4
acetamido: COC(=O)CC(O)CNC(C)=O; COC(=O)CC([O-])CNC(C)=O; 357.3
cyano: COC(=O)CC(O)CC#N; COC(=O)CC([O-])CC#N; 358.1
nitrosooxy: COC(=O)CC(O)CON=O; COC(=O)CC([O-])CON=O; 360.3
chloro: COC(=O)CC(O)CCl; COC(=O)CC([O-])CCl; 360.7
formyl: COC(=O)CC(O)CC=O; COC(=O)CC([O-])CC=O; 361.2
acetoxy: COC(=O)CC(O)COC(C)=O; COC(=O)CC([O-])COC(C)=O; 363.8
fluoro: COC(=O)CC(O)CF; COC(=O)CC([O-])CF; 364.0
benzyl: COC(=O)CC(O)CCc1ccccc1; COC(=O)CC([O-])CCc1ccccc1; 364.2
phenyl: COC(=O)CC(O)Cc1ccccc1; COC(=O)CC([O-])Cc1ccccc1; 365.3
ethynyl: C#CCC(O)CC(=O)OC; C#CCC([O-])CC(=O)OC; 365.4
amino: COC(=O)CC(O)CN; COC(=O)CC([O-])CN; 366.1
tert-butyl: COC(=O)CC(O)CC(C)(C)C; COC(=O)CC([O-])CC(C)(C)C; 366.5
vinyl: C=CCC(O)CC(=O)OC; C=CCC([O-])CC(=O)OC; 367.3
dimethylamino: COC(=O)CC(O)CN(C)C; COC(=O)CC([O-])CN(C)C; 368.1
isopropyl: COC(=O)CC(O)CC(C)C; COC(=O)CC([O-])CC(C)C; 369.0
methyl: CCC(O)CC(=O)OC; CCC([O-])CC(=O)OC; 369.2
H: COC(=O)CC(C)O; COC(=O)CC(C)[O-]; 371.4